Bond lengths and angles, computed (isolated molecules, atoms numbered as in the SMILES, hydrogens last)

C#C[C@]1(CC)C[C@@H]1/C(O)=C(\C(=O)O)c1cc[nH]n1:

| bond | length (Å) |
| --- | --- |
| C1#C2 | 1.207 |
| C2-C3 | 1.444 |
| C3-C4 | 1.521 |
| C4-C5 | 1.521 |
| C3-C6 | 1.510 |
| C6-C7 | 1.497 |
| C7-C8 | 1.477 |
| C8-O9 | 1.325 |
| C8=C10 | 1.378 |
| C10-C11 | 1.465 |
| C11=O12 | 1.213 |
| C11-O13 | 1.358 |
| C10-C14 | 1.471 |
| C14:C15 | 1.419 |
| C15:C16 | 1.373 |
| C16:N17 | 1.348 |
| N17:N18 | 1.340 |
| C7-C3 | 1.526 |
| N18:C14 | 1.342 |

| angle | value (degrees) |
| --- | --- |
| C1-C2-C3 | 178.4 |
| C2-C3-C4 | 113.3 |
| C2-C3-C6 | 116.2 |
| C2-C3-C7 | 116.2 |
| C4-C3-C6 | 122.0 |
| C4-C3-C7 | 119.7 |
| C6-C3-C7 | 59.1 |
| C3-C4-C5 | 115.8 |
| C3-C6-C7 | 61.0 |
| C6-C7-C8 | 120.3 |
| C6-C7-C3 | 59.9 |
| C8-C7-C3 | 118.8 |
| C7-C8-O9 | 112.8 |
| C7-C8-C10 | 124.5 |

Cc1ccc(/C=C/[C@H]2C[C@@H]2C(F)(F)F)cc1:

| bond | length (Å) |
| --- | --- |
| C1-C2 | 1.502 |
| C2:C3 | 1.391 |
| C3:C4 | 1.391 |
| C4:C5 | 1.395 |
| C5-C6 | 1.467 |
| C6=C7 | 1.338 |
| C7-C8 | 1.480 |
| C8-C9 | 1.498 |
| C9-C10 | 1.501 |
| C10-C11 | 1.487 |
| C11-F12 | 1.341 |
| C11-F13 | 1.340 |
| C11-F14 | 1.340 |
| C5:C15 | 1.400 |
| C15:C16 | 1.385 |
| C16:C2 | 1.398 |
| C10-C8 | 1.508 |

| angle | value (degrees) |
| --- | --- |
| C1-C2-C3 | 121.5 |
| C1-C2-C16 | 120.6 |
| C3-C2-C16 | 118.0 |
| C2-C3-C4 | 120.9 |
| C3-C4-C5 | 121.2 |
| C4-C5-C6 | 119.1 |
| C4-C5-C15 | 117.8 |
| C6-C5-C15 | 123.0 |
| C5-C6-C7 | 126.1 |
| C6-C7-C8 | 124.8 |
| C7-C8-C9 | 122.4 |
| C7-C8-C10 | 118.9 |
| C9-C8-C10 | 59.9 |
| C8-C9-C10 | 60.4 |